Computed enthalpies of homolysis (isolated molecules, 298.15 K, machine-learned potential, ±0.4 kcal/mol)

**O=C(O)C=CS**

bond	radicals formed	enthalpy of homolysis (kcal/mol)
S-H	O=C(O)C=C[S] + [H]	85.0
C-S	[CH]=CC(=O)O + [SH]	90.9
C-C	O=[C]O + [CH]=CS	107.7
C-H	O=C(O)C=[C]S + [H]	107.8
C-O	O=[C]C=CS + [OH]	110.1
O-H	[O]C(=O)C=CS + [H]	110.9
C-H	O=C(O)[C]=CS + [H]	112.5

**O=C(O)C=C[N+](=O)[O-]**

bond	radicals formed	enthalpy of homolysis (kcal/mol)
C-N	[CH]=CC(=O)O + O=[N+][O-]	68.7
C-O	O=[C]C=C[N+](=O)[O-] + [OH]	101.0
C-C	O=[C]O + [CH]=C[N+](=O)[O-]	103.6
O-H	[O]C(=O)C=C[N+](=O)[O-] + [H]	111.7
C-H	O=C(O)[C]=C[N+](=O)[O-] + [H]	114.7
C-H	O=C(O)C=[C][N+](=O)[O-] + [H]	118.3

**O=C(O)C=C[SiH3]**

bond	radicals formed	enthalpy of homolysis (kcal/mol)
Si-H	O=C(O)C=C[SiH2] + [H]	90.2
C-Si	[CH]=CC(=O)O + [SiH3]	98.4
C-C	O=[C]O + [CH]=C[SiH3]	101.7
C-H	O=C(O)C=[C][SiH3] + [H]	104.7
C-O	O=[C]C=C[SiH3] + [OH]	109.6
C-H	O=C(O)[C]=C[SiH3] + [H]	109.9
O-H	[O]C(=O)C=C[SiH3] + [H]	110.4

**O=C(O)CC=CBr**

bond	radicals formed	enthalpy of homolysis (kcal/mol)
C-C	O=[C]O + [CH2]C=CBr	76.9
C-Br	[CH]=CCC(=O)O + [Br]	81.3
C-H	O=C(O)[CH]C=CBr + [H]	81.4
C-C	[CH2]C(=O)O + [CH]=CBr	96.5
C-H	O=C(O)C[C]=CBr + [H]	108.9
C-H	O=C(O)CC=[C]Br + [H]	109.7
C-O	O=[C]CC=CBr + [OH]	109.9
O-H	[O]C(=O)CC=CBr + [H]	110.6

**O=C(O)CC=CCO**

bond	radicals formed	enthalpy of homolysis (kcal/mol)
C-C	O=[C]O + [CH2]C=CCO	77.9
C-H	O=C(O)CC=C[CH]O + [H]	78.2
C-O	[CH2]C=CCC(=O)O + [OH]	79.6
C-H	O=C(O)[CH]C=CCO + [H]	81.6
C-C	[CH2]C(=O)O + [CH]=CCO	97.2
C-C	[CH]=CCC(=O)O + [CH2]O	98.1
O-H	[O]CC=CCC(=O)O + [H]	105.8
C-H	O=C(O)C[C]=CCO + [H]	107.8
C-H	O=C(O)CC=[C]CO + [H]	107.8
C-O	O=[C]CC=CCO + [OH]	109.3
O-H	[O]C(=O)CC=CCO + [H]	109.9

**O=C(O)CC=CF**

bond	radicals formed	enthalpy of homolysis (kcal/mol)
C-C	O=[C]O + [CH2]C=CF	77.7
C-H	O=C(O)[CH]C=CF + [H]	82.3
C-C	[CH2]C(=O)O + [CH]=CF	100.4
C-O	O=[C]CC=CF + [OH]	109.5
O-H	[O]C(=O)CC=CF + [H]	110.1
C-H	O=C(O)C[C]=CF + [H]	113.1
C-H	O=C(O)CC=[C]F + [H]	113.8
C-F	[CH]=CCC(=O)O + [F]	124.4

**O=C(O)CC=C[N+](=O)[O-]**

bond	radicals formed	enthalpy of homolysis (kcal/mol)
C-N	[CH]=CCC(=O)O + O=[N+][O-]	71.0
C-C	O=[C]O + [CH2]C=C[N+](=O)[O-]	75.3
C-H	O=C(O)[CH]C=C[N+](=O)[O-] + [H]	82.5
C-C	[CH2]C(=O)O + [CH]=C[N+](=O)[O-]	99.0
C-O	O=[C]CC=C[N+](=O)[O-] + [OH]	109.7
C-H	O=C(O)C[C]=C[N+](=O)[O-] + [H]	110.7
O-H	[O]C(=O)CC=C[N+](=O)[O-] + [H]	111.2
C-H	O=C(O)CC=[C][N+](=O)[O-] + [H]	116.7

**O=CC=CB(O)O**

bond	radicals formed	enthalpy of homolysis (kcal/mol)
C-H	O=[C]C=CB(O)O + [H]	85.8
C-C	[CH]=O + [CH]=CB(O)O	95.3
C-H	O=CC=[C]B(O)O + [H]	105.6
C-H	O=C[C]=CB(O)O + [H]	106.8
C-B	[CH]=CC=O + O[B]O	117.4
O-H	[O]B(O)C=CC=O + [H]	117.5
B-O	O=CC=C[B]O + [OH]	148.6